Geometry (calculated, isolated molecules, Å, at the energy minimum)

**C=C(C)CN(C=O)CCO, C7H13NO2**

Rotational constants (GHz): 1.858, 0.992, 0.868

23
C7H13NO2
C 0.4430 -1.8168 1.8820
C 0.7523 -0.6818 1.2532
C 1.9768 -0.5123 0.4073
C -0.1406 0.5255 1.3820
N -0.6315 1.0090 0.1038
C -0.2366 2.1947 -0.4022
O -0.5511 2.6194 -1.5042
C -1.5505 0.1908 -0.6725
C -0.8681 -0.6967 -1.7041
O 0.0316 0.0129 -2.5285
H 1.0825 -2.6863 1.8212
H -0.4552 -1.8988 2.4795
H 2.6058 0.2882 0.8032
H 1.7103 -0.2375 -0.6148
H 2.5631 -1.4278 0.3802
H -0.9878 0.2936 2.0302
H 0.4174 1.3452 1.8404
H 0.4039 2.7650 0.2840
H -2.2373 0.8709 -1.1762
H -2.1207 -0.4305 0.0193
H -0.2978 -1.4833 -1.2102
H -1.6522 -1.1765 -2.2994
H -0.2573 0.9331 -2.5741

**C=CCC#CCS, C6H8S**

Rotational constants (GHz): 4.285, 0.963, 0.801

15
C6H8S
C -0.4573 -1.2846 -1.7726
C 0.8220 -1.4991 -1.4784
C 1.5571 -0.9058 -0.3054
C 0.7383 -0.0275 0.5247
C 0.0293 0.6868 1.1896
C -0.8426 1.5674 1.9503
S -2.3805 1.9838 1.0633
H -1.0752 -0.6438 -1.1584
H -0.9107 -1.7512 -2.6346
H 1.4183 -2.1484 -2.1088
H 1.9578 -1.7137 0.3117
H 2.4247 -0.3511 -0.6705
H -0.3267 2.4839 2.2260
H -1.1743 1.0845 2.8680
H -1.7803 2.5188 -0.0049

**O=CCC(=O)NCCO, C5H9NO3**

Rotational constants (GHz): 3.423, 0.916, 0.761

18
C5H9NO3
O 2.0279 -1.1346 1.8680
C 1.1810 -0.6626 2.5914
C -0.0152 0.1389 2.1628
C -0.2873 0.4415 0.6993
O -1.2717 1.1195 0.4206
N 0.5623 -0.0557 -0.2072
C 0.4644 0.2363 -1.6325
C -0.7955 -0.2949 -2.3095
O -1.8930 0.5796 -2.2216
H 1.2522 -0.8096 3.6817
H 0.0241 1.0967 2.6882
H -0.9032 -0.3552 2.5651
H 1.3457 -0.5835 0.1476
H 1.3408 -0.2168 -2.0919
H 0.5130 1.3151 -1.7900
H -1.0297 -1.2824 -1.8955
H -0.5868 -0.4210 -3.3717
H -1.9291 0.8888 -1.3047

**CCc1cc2cccc(/C=N\c3scc(Br)c3C(=O)OC)c2nn1, C17H14BrN3O2S**

Rotational constants (GHz): 0.379, 0.110, 0.102

38
C17H14BrN3O2S
C -4.0862 -2.9100 -2.1376
C -2.6007 -3.1385 -1.8688
C -1.9200 -1.8780 -1.4289
C -1.0381 -1.1806 -2.2180
C -0.4771 0.0033 -1.7158
C 0.4483 0.8139 -2.4178
C 0.9424 1.9451 -1.8267
C 0.5595 2.3046 -0.5136
C -0.3230 1.5330 0.2035
C -0.7462 1.8757 1.5796
N -0.0135 2.2943 2.5391
C 1.3699 2.3889 2.4232
S 2.0640 3.8998 2.8710
C 3.6517 3.3418 2.5411
C 3.6402 2.0471 2.1283
Br 5.2299 1.1182 1.7763
C 2.3320 1.4699 2.0575
C 2.0681 0.0974 1.5702
O 2.6935 -0.4376 0.6888
O 1.0475 -0.4781 2.2177
C 0.7394 -1.8077 1.7788
C -0.8745 0.3721 -0.4134
N -1.7583 -0.3638 0.3165
N -2.2679 -1.4510 -0.1794
H -4.5751 -3.8411 -2.4184
H -4.2284 -2.1920 -2.9450
H -4.5717 -2.5197 -1.2453
H -2.1064 -3.5207 -2.7622
H -2.4842 -3.8838 -1.0817
H -0.7746 -1.5396 -3.2048
H 0.7568 0.5247 -3.4132
H 1.6461 2.5701 -2.3573
H 0.9763 3.1978 -0.0688
H -1.8003 1.7549 1.8006
H 4.5082 3.9756 2.6892
H 0.6240 -1.8344 0.6981
H 1.5397 -2.4847 2.0679
H -0.1911 -2.0668 2.2693

**CC(=O)[C@@H]1c2[nH]ncc2[C@@H](N)C[C@H](C(=O)O)[C@@H]1Cl, C11H14ClN3O3**

Rotational constants (GHz): 0.509, 0.365, 0.267

32
C11H14ClN3O3
C -2.6474 -0.2041 2.3402
C -1.5330 -1.1080 1.8753
O -1.2983 -2.1409 2.4633
C -0.7541 -0.6668 0.6365
C 0.3567 -1.5764 0.2176
N 0.7448 -2.7029 0.8546
N 1.7801 -3.3168 0.2670
C 2.0624 -2.5497 -0.7821
C 1.2020 -1.4411 -0.8682
C 1.2111 -0.3396 -1.8726
N -0.0243 -0.3837 -2.6719
C 1.3470 1.0375 -1.2239
C 0.1075 1.5197 -0.4793
C 0.2390 3.0038 -0.1882
O 1.1519 3.7078 -0.5228
O -0.8343 3.4842 0.4801
C -0.3004 0.7910 0.8056
Cl 0.9962 0.8832 2.0401
H -3.1570 0.2824 1.5102
H -3.3487 -0.7921 2.9237
H -2.2292 0.5725 2.9825
H -1.4938 -0.6389 -0.1750
H 0.3179 -3.0747 1.6849
H 2.8745 -2.8153 -1.4386
H 2.1033 -0.4803 -2.4930
H 0.0510 0.2479 -3.4612
H -0.1438 -1.3138 -3.0523
H 2.2081 1.0379 -0.5561
H 1.5560 1.7763 -1.9990
H -0.7571 1.4198 -1.1443
H -0.6655 4.4246 0.6172
H -1.1226 1.3563 1.2296

**CC(=O)[C@@H]1c2[nH]ncc2[C@@H](N)C[C@H](C(=O)O)[C@H]1Cl, C11H14ClN3O3**

Rotational constants (GHz): 0.489, 0.361, 0.252

32
C11H14ClN3O3
C 3.6128 0.5265 0.6739
C 2.3615 1.2290 0.2404
O 2.3325 2.4128 -0.0191
C 1.1071 0.3681 0.0726
C 0.5143 0.5490 -1.2910
N 0.9319 1.4367 -2.2213
N 0.2214 1.3855 -3.3585
C -0.6759 0.4280 -3.1423
C -0.5419 -0.1329 -1.8582
C -1.3837 -1.1500 -1.1660
N -0.5798 -2.3315 -0.8306
C -1.9990 -0.5672 0.1087
C -1.0417 -0.3458 1.2975
C -1.9394 0.0702 2.4434
O -2.3862 1.1753 2.5985
O -2.2474 -0.9659 3.2460
C 0.0609 0.7046 1.1425
Cl 0.9012 0.7927 2.7438
H 3.9085 -0.1731 -0.1108
H 4.4055 1.2479 0.8443
H 3.4214 -0.0550 1.5741
H 1.3748 -0.6833 0.1954
H 1.6197 2.1577 -2.0896
H -1.3871 0.1782 -3.9121
H -2.2217 -1.3914 -1.8305
H -1.1713 -3.0613 -0.4506
H -0.1572 -2.7029 -1.6716
H -2.7701 -1.2564 0.4661
H -2.4984 0.3701 -0.1393
H -0.5687 -1.2938 1.5492
H -2.8524 -0.6198 3.9150
H -0.3517 1.6979 0.9800